Conformers, calculated (gas phase, atoms numbered as in the SMILES, hydrogens last, ±0.4 kJ/mol)

NC(=O)[C@@H]1[C@@H]2CCC[C@@H]2[C@H](C(=O)O)CCC[C@H]1Cl:

conformer: shape, relative energy (kJ/mol)
1: H19-N1-C2-O3 161°; N1-C2-C4-C5 -105°; C9-C10-C11-O12 -95°; C10-C11-O13-H31 -177°, 0.0
2: H19-N1-C2-O3 12°; N1-C2-C4-C5 -103°; C9-C10-C11-O12 103°; C10-C11-O13-H31 178°, 3.1
3: H19-N1-C2-O3 -15°; N1-C2-C4-C5 86°; C9-C10-C11-O12 -17°; C10-C11-O13-H31 179°, 9.3
4: H19-N1-C2-O3 -156°; N1-C2-C4-C5 87°; C9-C10-C11-O12 116°; C10-C11-O13-H31 -180°, 14.0

NC(=O)[C@@H]1[C@@H]2CCC[C@H]2[C@@H](C(=O)O)CCC[C@@H]1Cl:

1: H19-N1-C2-O3 163°; N1-C2-C4-C5 -104°; C9-C10-C11-O12 14°; C10-C11-O13-H31 -179°, 0.0
2: H19-N1-C2-O3 162°; N1-C2-C4-C5 -110°; C9-C10-C11-O12 81°; C10-C11-O13-H31 179°, 2.9
3: H19-N1-C2-O3 12°; N1-C2-C4-C5 -121°; C9-C10-C11-O12 119°; C10-C11-O13-H31 180°, 3.9

C[C@@H](OCCN1CCCNC1)c1ccccc1:

1: C1-C2-O3-C4 -170°; C2-O3-C4-C5 -179°; O3-C4-C5-N6 173°; C4-C5-N6-C7 153°; C1-C2-C12-C13 99°; C5 on N6 axial, 0.0
2: C1-C2-O3-C4 -169°; C2-O3-C4-C5 -169°; O3-C4-C5-N6 178°; C4-C5-N6-C7 156°; C1-C2-C12-C13 -82°; C5 on N6 axial, 0.4
3: C1-C2-O3-C4 -179°; C2-O3-C4-C5 76°; O3-C4-C5-N6 -77°; C4-C5-N6-C7 157°; C1-C2-C12-C13 -69°; C5 on N6 axial, 1.9
4: C1-C2-O3-C4 -177°; C2-O3-C4-C5 81°; O3-C4-C5-N6 -73°; C4-C5-N6-C7 161°; C1-C2-C12-C13 -72°; C5 on N6 axial, 2.0
5: C1-C2-O3-C4 -169°; C2-O3-C4-C5 79°; O3-C4-C5-N6 80°; C4-C5-N6-C7 -62°; C1-C2-C12-C13 101°; C5 on N6 axial, 3.9

C#Cc1[nH]cc2c1CCCCCC2:

1: differs in other angles, 0.0
2: differs in other angles, 6.4
3: differs in other angles, 6.4
4: differs in other angles, 10.3
5: differs in other angles, 10.5